**Geometry and vibrations, calculated (gas phase, Å, at the energy minimum)**

N#CCC(=O)/C=C\CC1CC1, C9H11NO:

Vibrational wavenumbers, cm⁻¹: 22, 40, 58, 69, 102, 181, 220, 286, 343, 356, 360, 428, 439, 498, 621, 675, 763, 790, 819, 836, 849, 907, 942, 963, 975, 987, 1026, 1039, 1058, 1083, 1139, 1147, 1170, 1205, 1227, 1230, 1262, 1297, 1299, 1318, 1420, 1452, 1461, 1473, 1487, 1518, 1673, 1751, 2300, 3037, 3059, 3128, 3136, 3143, 3144, 3148, 3157, 3177, 3231, 3244
Zero-point energy: 474 kJ/mol
Entropy at 298.15 K (vibrations below 60 cm^-1 counted as 60): 448.3 J/(mol K)
Rotational constants (GHz): 2.962, 0.498, 0.454

22
N#CCC(=O)/C=C\CC1CC1
H 0.6378 2.3581 0.7805
H -1.9138 -2.3492 -2.9927
N 1.3933 2.8095 3.7746
C -1.4712 -0.2452 -0.2403
H 0.2243 -1.0347 -3.1901
C -1.3780 -0.6201 -1.7032
H -1.0077 -1.0237 0.3591
H -1.4731 -2.7917 -1.2817
C -0.8189 1.0759 0.0088
C -0.1260 -1.2824 -2.2001
H -2.5235 -0.1698 0.0447
H -1.8648 0.0629 -2.3875
C 1.7871 1.9459 3.1150
H 2.6083 0.0269 2.8752
H 0.6449 -1.4750 -1.4685
C -1.4039 -2.0712 -2.0833
C 2.2569 0.8557 2.2664
C 0.3253 1.3281 0.6632
C 1.1908 0.3193 1.3011
H -1.3397 1.9371 -0.3980
O 1.1559 -0.8739 1.0882
H 3.0962 1.2174 1.6685

Br[C@@]12CCO[C@@H]1NCS2, C5H8BrNOS:

Vibrational wavenumbers, cm⁻¹: 66, 165, 190, 207, 269, 294, 358, 472, 488, 561, 617, 695, 705, 783, 831, 877, 921, 948, 986, 993, 1065, 1103, 1126, 1130, 1153, 1230, 1250, 1256, 1282, 1310, 1339, 1365, 1392, 1466, 1485, 1496, 1523, 3034, 3075, 3080, 3107, 3136, 3143, 3155, 3523
Zero-point energy: 351 kJ/mol
Entropy at 298.15 K (vibrations below 60 cm^-1 counted as 60): 384.9 J/(mol K)
Rotational constants (GHz): 1.400, 0.872, 0.723

17
Br[C@@]12CCO[C@@H]1NCS2
C 1.7882 -0.3955 -0.3031
H 1.8143 1.7528 -0.2087
O 1.2342 -0.5919 1.0015
N -1.0560 -1.1482 0.8760
C -0.0735 -0.0800 1.0136
H 1.4492 -1.1773 -0.9877
H -0.5755 -1.9469 0.4790
H 2.8687 -0.4427 -0.2063
C 1.2689 0.9672 -0.7275
H -2.7747 -0.0246 0.5074
C -0.1655 0.9084 -0.2108
Br -0.7810 2.6715 0.4034
S -1.3022 0.1838 -1.3865
H -2.6780 -1.5540 -0.3951
C -2.1082 -0.7174 -0.0032
H 1.3174 1.1407 -1.8001
H -0.2262 0.4540 1.9483

Br[C@@]12CCO[C@H]1NCS2, C5H8BrNOS:

Vibrational wavenumbers, cm⁻¹: 122, 148, 178, 225, 248, 297, 377, 470, 483, 512, 581, 663, 699, 829, 841, 874, 927, 949, 1001, 1010, 1075, 1097, 1122, 1155, 1202, 1216, 1239, 1264, 1298, 1309, 1329, 1387, 1408, 1489, 1499, 1504, 1525, 2964, 3069, 3076, 3097, 3127, 3154, 3170, 3492
Zero-point energy: 351 kJ/mol
Entropy at 298.15 K (vibrations below 60 cm^-1 counted as 60): 380.6 J/(mol K)
Rotational constants (GHz): 1.254, 1.054, 0.824

17
Br[C@@]12CCO[C@H]1NCS2
C 0.2568 -0.7489 -0.1483
H 0.2999 -0.2445 -2.2196
O -1.4428 0.8408 -0.0435
H 2.0395 0.1189 2.5432
Br -0.7984 -2.0080 0.9705
C 1.7243 0.5052 1.5805
H 0.5215 1.3338 -0.3873
H -0.5958 -1.7439 -1.9109
H -2.5215 -0.5408 -1.1070
S 1.9768 -0.8485 0.2505
N 0.3335 0.9094 1.6034
C -1.6496 0.0892 -1.2630
H -1.8420 0.7827 -2.0800
C -0.3693 -0.7547 -1.5271
H 2.3602 1.3300 1.2743
H -0.1982 0.2904 2.2076
C -0.0947 0.6888 0.2567